# Acidities, calculated (isolated molecules, 298.15 K, ±2 kJ/mol)

## CC(=O)COP(=O)(O)O

ion formed,atom,deprotonation enthalpy (kJ/mol)
CC(=O)COP(=O)([O-])O,O,1356.0

## CC(C)(C)COP(=O)(O)O

ion formed,atom,deprotonation enthalpy (kJ/mol)
CC(C)(C)COP(=O)([O-])O,O,1373.7

## CC(C)COP(=O)(O)O

ion formed,atom,deprotonation enthalpy (kJ/mol)
CC(C)COP(=O)([O-])O,O,1376.1